Computed bond strengths (isolated molecules, 298.15 K, some bonds left out, ±0.02 eV)

**CCOc1ncsn1**

bond,radicals formed,bond dissociation enthalpy (eV)
C-C,[CH3] + [CH2]Oc1ncsn1,3.931
C-O,[CH2]C + [O]c1ncsn1,3.204
C-O,CC[O] + [c]1ncsn1,4.721
C-H,[CH2]COc1ncsn1 + [H],4.463
C-H,C[CH]Oc1ncsn1 + [H],4.246
C-H,CCOc1n[c]sn1 + [H],4.885

**CCOc1nn[nH]n1**

bond,radicals formed,bond dissociation enthalpy (eV)
C-C,[CH3] + [CH2]Oc1nn[nH]n1,3.946
C-O,[CH2]C + [O]c1nn[nH]n1,3.180
C-O,CC[O] + [c]1nn[nH]n1,4.881
C-H,[CH2]COc1nn[nH]n1 + [H],4.477
C-H,C[CH]Oc1nn[nH]n1 + [H],4.255
N-H,CCOC1=N[N]N=N1 + [H],4.383

**CCOc1nnc(Br)s1**

bond,radicals formed,bond dissociation enthalpy (eV)
C-C,[CH3] + [CH2]Oc1nnc(Br)s1,3.983
C-O,[CH2]C + [O]c1nnc(Br)s1,2.830
C-O,CC[O] + Brc1nn[c]s1,4.606
C-Br,CCOc1nn[c]s1 + [Br],3.422
C-H,[CH2]COc1nnc(Br)s1 + [H],4.469
C-H,C[CH]Oc1nnc(Br)s1 + [H],4.285

**CCOc1nnc(C=NO)cc1N**

bond,radicals formed,bond dissociation enthalpy (eV)
C-C,[CH3] + [CH2]Oc1nnc(C=NO)cc1N,3.921
C-O,[CH2]C + Nc1cc(C=NO)nnc1[O],2.982
C-O,CC[O] + Nc1[c]nnc(C=NO)c1,4.590
C-C,CCOc1nn[c]cc1N + [CH]=NO,4.782
N-O,CCOc1nnc(C=[N])cc1N + [OH],2.719
C-N,CCOc1[c]cc(C=NO)nn1 + [NH2],4.701
C-H,[CH2]COc1nnc(C=NO)cc1N + [H],4.465
C-H,C[CH]Oc1nnc(C=NO)cc1N + [H],4.243
C-H,CCOc1nnc([C]=NO)cc1N + [H],4.690
O-H,CCOc1nnc(C=N[O])cc1N + [H],3.612
C-H,CCOc1nnc(C=NO)[c]c1N + [H],4.941
N-H,CCOc1nnc(C=NO)cc1[NH] + [H],4.143

**CCOc1nnc(F)[nH]1**

bond,radicals formed,bond dissociation enthalpy (eV)
C-C,[CH3] + [CH2]Oc1nnc(F)[nH]1,3.974
C-O,[CH2]C + [O]c1nnc(F)[nH]1,2.732
C-O,CC[O] + Fc1nn[c][nH]1,4.847
C-F,CCOc1nn[c][nH]1 + [F],5.572
C-H,[CH2]COc1nnc(F)[nH]1 + [H],4.467
C-H,C[CH]Oc1nnc(F)[nH]1 + [H],4.282
N-H,CCOC1=NN=C(F)[N]1 + [H],3.776

**CCOc1nnc(F)cc1NN**

bond,radicals formed,bond dissociation enthalpy (eV)
C-C,[CH3] + [CH2]Oc1nnc(F)cc1NN,3.933
C-O,[CH2]C + NNc1cc(F)nnc1[O],3.006
C-O,CC[O] + NNc1[c]nnc(F)c1,4.584
C-F,CCOc1nn[c]cc1NN + [F],5.453
C-N,CCOc1[c]cc(F)nn1 + [NH]N,3.882
N-N,CCOc1nnc(F)cc1[NH] + [NH2],2.544
C-H,[CH2]COc1nnc(F)cc1NN + [H],4.458
C-H,C[CH]Oc1nnc(F)cc1NN + [H],4.253
C-H,CCOc1nnc(F)[c]c1NN + [H],4.970
N-H,CCOc1nnc(F)cc1[N]N + [H],3.397
N-H,CCOc1nnc(F)cc1N[NH] + [H],3.523

**CCOc1nnc(N)s1**

bond,radicals formed,bond dissociation enthalpy (eV)
C-C,[CH3] + [CH2]Oc1nnc(N)s1,3.955
C-O,[CH2]C + Nc1nnc([O])s1,2.435
C-O,CC[O] + Nc1nn[c]s1,4.542
C-N,CCOc1nn[c]s1 + [NH2],4.596
C-H,[CH2]COc1nnc(N)s1 + [H],4.470
C-H,C[CH]Oc1nnc(N)s1 + [H],4.268
N-H,CCOc1nnc([NH])s1 + [H],3.792

**CCOc1nnc(NC(=O)n2nccn2)cc1OC**

bond,radicals formed,bond dissociation enthalpy (eV)
C-C,[CH3] + [CH2]Oc1nnc(NC(=O)n2nccn2)cc1OC,3.912
C-O,[CH2]C + COc1cc(NC(=O)n2nccn2)nnc1[O],3.123
C-O,CC[O] + COc1[c]nnc(NC(=O)n2nccn2)c1,4.470
C-N,CCOc1nn[c]cc1OC + [NH]C(=O)n1nccn1,5.003
C-N,CCOc1nnc([NH])cc1OC + O=[C]n1nccn1,4.035
C-O,CCOc1[c]cc(NC(=O)n2nccn2)nn1 + C[O],4.476
C-O,CCOc1nnc(NC(=O)n2nccn2)cc1[O] + [CH3],2.979
C-H,[CH2]COc1nnc(NC(=O)n2nccn2)cc1OC + [H],4.472
C-H,C[CH]Oc1nnc(NC(=O)n2nccn2)cc1OC + [H],4.235
N-H,CCOc1nnc([N]C(=O)n2nccn2)cc1OC + [H],4.613
C-H,CCOc1nnc(NC(=O)n2n[c]cn2)cc1OC + [H],5.180
C-H,CCOc1nnc(NC(=O)n2nccn2)[c]c1OC + [H],4.920
C-H,[CH2]Oc1cc(NC(=O)n2nccn2)nnc1OCC + [H],4.305